Calculated bond lengths and angles of CC(=O)N(CCO)c1nnoc1NC(=O)CNO (gas phase, atoms numbered as in the SMILES, hydrogens last):

| bond | length (Å) |
| --- | --- |
| C1-C2 | 1.504 |
| C2=O3 | 1.227 |
| C2-N4 | 1.366 |
| N4-C5 | 1.461 |
| C5-C6 | 1.512 |
| C6-O7 | 1.419 |
| N4-C8 | 1.403 |
| C8:N9 | 1.364 |
| N9:N10 | 1.257 |
| N10:O11 | 1.443 |
| O11:C12 | 1.324 |
| C12-N13 | 1.362 |
| N13-C14 | 1.386 |
| C14=O15 | 1.205 |
| C14-C16 | 1.521 |
| C16-N17 | 1.452 |
| N17-O18 | 1.430 |
| C12:C8 | 1.370 |

| angle | value (degrees) |
| --- | --- |
| C1-C2-O3 | 121.4 |
| C1-C2-N4 | 118.0 |
| O3-C2-N4 | 120.6 |
| C2-N4-C5 | 124.2 |
| C2-N4-C8 | 120.0 |
| C5-N4-C8 | 115.6 |
| N4-C5-C6 | 111.8 |
| C5-C6-O7 | 107.5 |
| N4-C8-N9 | 121.1 |
| N4-C8-C12 | 132.3 |
| N9-C8-C12 | 106.6 |
| C8-N9-N10 | 111.1 |
| N9-N10-O11 | 107.6 |
| N10-O11-C12 | 106.1 |